Conformers of FC(F)(F)O[C@@H]1CNc2c1ccc1c2CCCC1, calculated (gas phase, atoms numbered as in the SMILES, hydrogens last, machine-learned potential, ±0.4 kJ/mol)

conformer	shape	energy above the lowest (kJ/mol)
1	F1-C2-O5-C6 57°; C2-O5-C6-C7 -98°	0.0
2	F1-C2-O5-C6 176°; C2-O5-C6-C7 -97°	0.6
3	F1-C2-O5-C6 -64°; C2-O5-C6-C7 -88°	1.1
4	F1-C2-O5-C6 -76°; C2-O5-C6-C7 -174°	3.3
5	F1-C2-O5-C6 -57°; C2-O5-C6-C7 -138°	3.7